# Isomers, computed (isolated molecules, 298.15 K)

## C6H9F3N2O (±0.9 kJ/mol)

isomer: relative enthalpy (kJ/mol)
- CN(/C=C\C(F)(F)F)CC(N)=O: 18
- CN(/C=C/C(F)(F)F)CC(N)=O: 0

## C5H11NO3 (±0.8 kJ/mol)

- NC[C@@H](O)[C@H](O)CC=O: 0
- NC[C@@H](O)[C@@H](O)CC=O: 0

## C5H6N2O2 (±1.7 kJ/mol)

- C#CC/N=C/C[N+](=O)[O-]: 464
- C#CC/C=N/C[N+](=O)[O-]: 455
- C#C/C(C[N+](=O)[O-])=N\C: 446
- C=CC[C@@H](C#N)[N+](=O)[O-]: 323
- N#CC/C=N/CC(=O)O: 0

## C14H17ClOS (±1.1 kJ/mol)

- C=C[C@@H](C[C@H](C=C)[S@](C)=O)c1ccc(Cl)cc1: 3
- C=C[C@@H](C[C@H](C=C)[S@@](C)=O)c1ccc(Cl)cc1: 2
- C=C[C@H](C[C@H](C=C)[S@](C)=O)c1ccc(Cl)cc1: 0
- C=C[C@H](C[C@H](C=C)[S@@](C)=O)c1ccc(Cl)cc1: 0

## C10H8F3NO2 (±3 kJ/mol)

- C#Cc1cc(O)c(NC)cc1OC(F)(F)F: 205
- C=C[C@@H](OC(F)(F)F)c1ccncc1C=O: 129
- N#C[C@@H](COc1ccccc1)OC(F)(F)F: 122
- O=C(/C=C/C(F)(F)F)OCc1ccncc1: 80
- NC(=O)[C@@H]1Cc2ccc(OC(F)(F)F)cc21: 71
- CCOc1cc2ncoc2cc1C(F)(F)F: 68
- O=C(COC(F)(F)F)/N=C/c1ccccc1: 68
- O=C(O)c1cc(C(F)(F)F)cc(C2CC2)n1: 37
- O=C1N[C@@H](O)[C@H]1c1ccc(C(F)(F)F)cc1: 34
- NC(=O)c1cccc(/C=C\OC(F)(F)F)c1: 15
- O=CCNC(=O)c1cccc(C(F)(F)F)c1: 4
- O=CCC(=O)Nc1cccc(C(F)(F)F)c1: 0

## C9H14O3 (±0.9 kJ/mol)

- C=C[C@@H](OC(=O)CCC)[C@H]1CO1: 0
- C=C[C@@H](OC(=O)CCC)[C@@H]1CO1: 0

## C10H16N6O2S (±3 kJ/mol)

- Cc1cc(CO)sc1OCNN[C@@H](C)n1ncnn1: 312
- O=C(Nc1ncn[nH]1)N[C@@H]1SCCO[C@H]2NCC[C@H]21: 0

## C9H12O (±1.9 kJ/mol)

- C#CC/C(O)=C/C1CCC1: 189
- C/C=C/C=C/C=C/[C@@H]1CO1: 139
- C=C(C)/C=C/[C@@H]1C[C@@H]1C=O: 81
- COC1=C[C@@H]2C=CC[C@H]1C2: 35
- C=C(C)[C@@H]1CCC=C1C=O: 0